Geometry, calculated (isolated molecules, Å, at the energy minimum)

23
C6H15PSi
H 1.6606 -0.3296 2.5167
H -2.0862 -1.7878 -0.3101
H -2.8954 1.4277 -1.5847
C -1.9623 1.0163 -1.9739
P 0.9258 -0.5280 -1.5579
H 2.1713 0.5626 0.3097
H -2.7155 -0.5721 0.8063
H 1.5965 -2.1600 2.7650
H -2.2138 0.2229 -2.6785
H 3.1686 -0.5124 -0.6734
C -0.4619 1.7636 0.5881
H -1.4511 1.8064 -2.5252
H 1.2786 0.6661 -2.2326
C 2.1971 -0.4067 -0.1867
H -1.3708 2.2055 1.0015
H 0.0932 2.5514 0.0773
C 2.0024 -1.5090 0.8023
H -1.1816 -1.3804 1.1488
C -1.8049 -0.9700 0.3542
H 0.1423 1.4089 1.4235
Si -0.8981 0.3687 -0.5798
H 2.0684 -2.5202 0.4141
C 1.7365 -1.3238 2.0953
SMILES: C=CC[P@@H][Si](C)(C)C